# Geometry and vibrations of O=C(O)C1CCN(C2CC2)CC1, C9H15NO2, computed (isolated molecules, Å, at the energy minimum)

27
O=C(O)C1CCN(C2CC2)CC1 C9H15NO2
O 0.071 2.216 3.364
C 0.963 1.867 2.636
O 2.183 2.450 2.661
C 0.888 0.782 1.596
C 0.971 1.387 0.190
C 0.846 0.291 -0.854
N -0.398 -0.446 -0.687
C -0.565 -1.413 -1.730
C -1.134 -0.936 -3.030
C -1.964 -1.790 -2.105
C -0.455 -1.079 0.625
C -0.383 -0.042 1.732
H 2.135 3.143 3.332
H 1.764 0.142 1.738
H 1.913 1.919 0.062
H 0.155 2.101 0.058
H 1.716 -0.385 -0.778
H 0.853 0.721 -1.856
H 0.189 -2.199 -1.781
H -1.388 0.111 -3.085
H -0.765 -1.379 -3.942
H -2.754 -1.295 -1.562
H -2.159 -2.813 -2.390
H 0.371 -1.803 0.742
H -1.388 -1.639 0.688
H -0.417 -0.531 2.705
H -1.247 0.620 1.668

Harmonic vibrations (cm^-1): 33, 59, 99, 144, 167, 211, 252, 254, 327, 376, 438, 456, 479, 504, 533, 597, 655, 743, 759, 801, 828, 841, 861, 896, 940, 951, 986, 1010, 1025, 1050, 1067, 1074, 1075, 1130, 1136, 1142, 1169, 1181, 1202, 1214, 1223, 1242, 1278, 1292, 1303, 1327, 1329, 1371, 1378, 1382, 1410, 1426, 1434, 1460, 1482, 1496, 1500, 1511, 1515, 1813, 2907, 2912, 3030, 3046, 3054, 3059, 3084, 3087, 3106, 3110, 3148, 3153, 3238, 3250, 3770
Zero-point energy: 6.434 eV
Entropy at 298.15 K (vibrations below 60 cm^-1 counted as 60): 438.7 J/(mol K)
Rotational constants (GHz): 2.668, 0.444, 0.408